Calculated isomers (isolated molecules, 298.15 K):

C11H18F3N (±0.7 kcal/mol):

| isomer | ΔH relative to the lowest isomer listed (kcal/mol) |
| --- | --- |
| FC(F)(F)N1CCC[C@@H]2CCCC[C@H]2C1 | 6.5 |
| FC(F)(F)[C@@H]1CCC[C@@H]2CCCC[C@H]2N1 | 4.6 |
| NC[C@@H]1C[C@@H](C(F)(F)F)[C@@H]2CCCC[C@@H]12 | 0.0 |

C12H17NO (±0.2 kcal/mol):

| isomer | ΔH relative to the lowest isomer listed (kcal/mol) |
| --- | --- |
| C/N=C(/CCc1ccccc1)COC | 0.5 |
| C/N=C(\CCc1ccccc1)COC | 0.0 |

C9H12N2O2S2 (±0.7 kcal/mol):

| isomer | ΔH relative to the lowest isomer listed (kcal/mol) |
| --- | --- |
| NCCSSCc1ccc([N+](=O)[O-])cc1 | 71.8 |
| CSCSC(=O)c1[nH]ccc1NC(C)=O | 0.0 |